## Geometry, computed (gas phase, Å, at the energy minimum)

### C=C(C)[C@H]1C(=O)OC[C@@H]1[C@@H]1CO1, C9H12O3

24
C9H12O3
H 1.0486 0.7833 -0.6983
H -0.2211 -1.9180 -3.0219
H 0.9774 -2.4154 -1.8186
H 0.4547 3.0479 1.7331
O 1.2764 -2.7640 0.7314
C -0.6529 -1.2880 -1.0217
C -1.9735 -1.4194 -1.1611
H 0.9725 0.8244 2.3424
O -1.2552 1.7949 1.5690
H 0.9326 -0.7490 -2.3782
C 1.0886 -1.5869 0.8111
H 2.3382 1.2423 1.2742
H -2.4062 -1.7597 -2.0915
C -0.4424 2.8950 1.1452
H -0.9886 3.7891 0.8768
C -0.5695 1.6958 0.3197
O 1.9522 -0.7560 1.4475
C -0.0811 -0.7791 0.2696
C 0.3104 -1.6098 -2.1249
C 1.4738 0.5969 1.4009
H -1.2296 1.7412 -0.5401
H -0.8510 -0.8078 1.0478
H -2.6491 -1.1992 -0.3456
C 0.4947 0.6414 0.2331

Rotational constants (GHz): 1.304, 0.800, 0.579

### C=C(C)[C@H]1C(=O)OC[C@H]1CC, C9H14O2

25
C9H14O2
C 0.9765 0.9311 -1.7758
H 1.2058 -1.2356 1.8472
H 3.1219 1.1621 -0.1508
C -1.9827 -0.1765 -0.7777
C 1.0274 0.9719 -0.2751
H 2.2147 1.1587 1.4601
H 0.6001 -0.0248 -2.1423
H 0.4750 -1.6184 -0.5184
H 0.3176 1.7094 -2.1647
O -2.2224 1.2377 -0.8038
H 1.9685 1.0849 -2.1940
H -0.0781 1.1913 1.5234
C -1.2725 1.8972 -0.0933
O -1.2627 3.0881 0.0027
H 1.0563 -2.9557 1.5068
C 0.4990 -2.0248 1.5952
C -0.2732 0.9035 0.4929
H -0.2016 -2.1300 2.4240
C -0.2385 -1.7011 0.3034
H -1.6742 -0.4797 1.3032
C -1.0518 -0.4224 0.4055
H -1.5306 -0.4714 -1.7253
H -0.9120 -2.5245 0.0510
H -2.9447 -0.6717 -0.6751
C 2.1822 1.1008 0.3808

Rotational constants (GHz): 1.399, 1.013, 0.763

### C=C(C)[C@H]1C(=O)OC[C@@H]1[SiH3], C7H12O2Si

22
C7H12O2Si
H 1.4389 -1.4109 2.3558
C 0.3367 0.5837 0.0589
H -1.2528 -0.7089 -1.9555
Si 0.2189 -1.8292 1.6347
H 2.1158 -0.5216 -2.6925
C 0.6357 0.1227 -1.3380
H 0.5722 -2.7840 0.5696
C 1.8851 -0.1835 -1.6918
C -0.5924 -0.3079 0.8985
O -0.2666 2.8619 -0.6187
C -1.1141 0.7064 1.9113
H -0.1708 -0.2790 -3.2781
H -0.4265 0.8466 2.7487
H -2.1031 0.4736 2.2949
C -0.3790 1.9316 0.1226
H -1.4325 -0.6210 0.2722
C -0.5165 0.0229 -2.2924
H 1.2817 0.7300 0.5945
O -1.2065 1.9510 1.1965
H -0.7086 -2.4752 2.5851
H -1.0222 0.9847 -2.3820
H 2.7067 -0.0936 -0.9944

Rotational constants (GHz): 1.315, 1.077, 0.691